# Reaction enthalpies from bond strengths, computed (isolated molecules, 298.15 K, bond dissociation enthalpies in kJ/mol, ±2 kJ/mol)

Cc1ncccc1C#N + hydrogen peroxide (OO) → methanol (CO) + N#Cc1cccnc1O
Broken: C-C in Cc1ncccc1C#N 428, O-O in hydrogen peroxide (OO) 210
Formed: C-O in methanol (CO) 384, C-O in N#Cc1cccnc1O 484
ΔH = 638 - 868 = -230 kJ/mol